Rocket cut from lithium fluoride, Li20F20, calculated:

Root-mean-square spreads of the atoms along three axes (Å): as cut 4.5 × 2.1 × 1.7, relaxed 4.8 × 1.4 × 1.4

Energy released: 13.6 eV, ±2%

As cut (Å):
F -3.91 -3.90 -1.94
Li -3.91 -1.95 -1.94
F -3.92 3.89 -1.98
Li -3.93 5.90 -1.96
Li -1.94 -3.88 -1.93
F -1.97 -1.96 -1.97
Li -1.96 -1.99 -0.04
F -1.98 -0.00 -0.00
Li -1.97 0.04 1.99
F -1.97 -0.02 3.96
Li -1.94 -0.01 5.85
F -1.93 0.03 7.83
Li -1.97 -0.02 9.80
Li -1.92 1.96 -0.01
F -1.94 1.97 1.98
Li -1.96 1.95 3.89
F -1.92 1.91 5.85
Li -2.00 1.94 7.83
F -1.95 1.97 9.83
Li -1.92 3.95 -1.94
F -1.98 3.94 0.01
F -1.96 5.90 -1.95
Li -0.01 0.01 -0.02
F -0.03 -0.00 1.97
Li 0.01 0.01 3.96
F -0.03 -0.00 5.84
Li 0.02 0.02 7.85
F -0.01 0.00 9.83
Li -0.01 -0.04 11.77
F 0.02 1.96 0.04
Li -0.01 1.96 1.99
F -0.01 1.97 3.91
Li 0.01 1.95 5.89
F 0.04 1.95 7.86
Li 0.01 1.96 9.82
F -0.02 1.94 11.76
Li 1.97 0.01 -1.96
F 1.96 0.02 0.01
Li 1.97 1.95 -0.01
F 3.89 0.01 -1.97

Relaxed (Å):
F (-3.94, -1.62, -4.09); Li (-3.23, -0.11, -3.51); F (-3.20, 1.64, -3.56); Li (-3.66, 3.28, -3.91); Li (-3.00, -2.33, -2.90); F (-2.17, -0.97, -2.21); Li (-1.22, -0.24, -0.91); F (-1.55, -0.17, 0.91); Li (-1.60, -0.05, 2.73); F (-1.84, -0.06, 4.54); Li (-1.90, 0.11, 6.35); F (-2.15, 0.12, 8.15); Li (-2.01, 0.40, 9.93); Li (-1.38, 1.68, 0.86); F (-1.61, 1.90, 2.65); Li (-1.66, 1.88, 4.47); F (-1.90, 2.05, 6.27); Li (-1.97, 2.02, 8.09); F (-2.08, 2.18, 9.90); Li (-2.19, 2.55, -2.27); F (-1.23, 1.78, -0.99); F (-2.79, 4.13, -2.76); Li (0.37, -0.20, 1.05); F (0.32, -0.21, 2.89); Li (0.09, -0.05, 4.69); F (0.02, -0.07, 6.52); Li (-0.21, 0.10, 8.32); F (-0.32, -0.26, 10.14); Li (0.73, 0.58, 11.22); F (0.55, 1.74, 1.01); Li (0.32, 1.72, 2.82); F (0.27, 1.87, 4.63); Li (0.03, 1.86, 6.43); F (-0.03, 2.02, 8.24); Li (-0.31, 2.64, 9.96); F (0.79, 2.24, 11.25); Li (1.69, 0.02, -1.81); F (0.60, -0.69, -0.68); Li (0.59, 2.14, -0.76); F (1.74, 1.68, -1.97)

Spider cut from gallium nitride, Ga22N22, heated, 1.5 ps at each temperature:

temperature (K)  bonds left from before heating  pieces  outcome
300              100%                            1       bends but holds
700              100%                            1       bends but holds
1100             78%                             3       loses a piece
1600             63%                             4       loses its order and sheds a piece
2200             53%                             6       falls to pieces

Pieces at the end of 1100 K: Ga22N18 and 2 N2 (nitrogen)

Relaxed (Å):
Ga -6.87 -4.27 -2.10
Ga -6.04 -1.68 -0.04
N -5.79 -2.90 -1.34
N -5.75 -0.21 0.84
Ga -4.08 -2.47 -2.02
Ga -4.26 0.28 -0.10
N -3.08 -1.19 -0.97
N -3.47 1.65 -1.02
Ga -3.63 -4.56 -6.22
Ga -2.40 -3.39 -3.50
Ga -1.44 -2.19 -0.75
Ga -1.97 0.47 -1.60
Ga -2.24 2.72 -0.14
Ga -1.54 5.85 -1.03
N -2.24 -4.12 -5.16
N -0.98 -2.96 -2.42
N -0.56 0.20 -2.88
N -0.03 -1.83 0.35
N -0.86 1.32 -0.14
N -1.37 4.32 0.32
N -1.15 3.91 -1.39
Ga 0.18 -1.56 -2.82
Ga 0.13 -0.01 0.61
Ga 0.21 2.49 -1.40
Ga 0.55 4.75 0.08
N 1.92 -1.51 -2.18
N 0.54 1.22 -2.76
N 2.00 0.36 0.86
N 1.68 3.40 -0.48
N 0.21 6.46 -0.49
Ga 1.76 -2.32 -0.30
Ga 2.12 0.30 -2.27
Ga 2.59 1.95 0.04
Ga 1.22 7.99 -0.79
N 2.73 -0.73 0.58
N 3.70 1.09 -1.35
Ga 3.73 -3.70 -0.57
Ga 4.35 -0.64 -0.48
Ga 4.77 2.23 -2.32
N 4.88 -4.92 -1.23
N 5.14 -2.19 -0.60
N 5.80 3.33 -3.22
Ga 6.13 -3.61 -1.46
N 7.85 -3.26 -2.21

Table cut from potassium bromide, K14Br14:

Root-mean-square spreads of the atoms along three axes (Å): as cut 4.3 × 3.7 × 2.9, relaxed 3.3 × 2.6 × 2.3

Energy released: 13.0 eV, ±2%

As cut (Å):
K (-3.18, -3.21, -6.41); Br (-3.19, -3.20, -3.21); K (-3.22, -3.25, -0.01); Br (-3.21, 0.01, -0.03); K (-3.23, 3.20, -6.41); Br (-3.22, 3.21, -3.19); K (-3.20, 3.18, 0.00); Br (-3.19, 6.40, -6.41); K (-3.18, 6.41, -3.19); Br (-3.22, 6.41, -0.02); Br (0.01, -3.25, 0.00); K (0.03, 0.00, -0.03); Br (0.00, 3.20, -0.01); K (3.20, -3.18, -6.43); Br (3.21, -3.23, -3.18); K (3.20, -3.19, -0.01); Br (3.21, 0.01, -0.02); K (3.19, 3.17, -0.00); K (6.37, -3.20, -9.59); Br (6.43, -3.20, -6.39); K (6.40, -3.21, -3.15); Br (6.44, -3.20, 0.00); K (6.41, 3.18, -9.60); Br (6.39, 3.18, -6.40); K (6.40, 3.20, -3.22); Br (6.40, 3.21, -0.01); K (6.39, 6.37, -6.37); Br (6.40, 6.44, -3.19)

Relaxed (Å):
K -2.38 1.78 -3.28
Br -3.16 -1.20 -2.90
K -1.19 -1.47 -0.42
Br -0.63 1.72 -0.63
K 2.23 0.06 -7.37
Br -0.33 0.80 -5.64
K 1.58 1.79 -3.02
Br 2.43 3.05 -8.41
K -0.12 3.73 -6.82
Br -0.46 4.31 -3.82
Br 1.02 -1.74 1.83
K 2.03 1.11 1.05
Br 4.14 1.04 -5.00
K -0.96 -2.17 -4.88
Br 0.76 -3.10 -2.42
K 3.01 -3.15 -0.13
Br 3.83 -0.23 -1.19
K 5.42 2.29 -2.28
K 2.11 -5.32 -4.20
Br 1.87 -2.97 -6.33
K 3.71 -1.93 -3.83
Br 4.55 -4.67 -2.50
K 4.75 3.77 -6.47
Br 3.01 3.65 -0.72
K 3.80 6.54 -1.83
Br 5.72 5.02 -3.83
K 0.04 4.98 -0.77
Br 1.29 7.76 -0.67